Calculated bond lengths and angles (isolated molecules, atoms numbered as in the SMILES, hydrogens last):

C[C@@]1(S(=O)(=O)Nc2cccc(CO)c2)CCC[C@H](F)CC1:

| bond | length (Å) |
| --- | --- |
| C1-C2 | 1.527 |
| C2-S3 | 1.816 |
| S3=O4 | 1.428 |
| S3=O5 | 1.430 |
| S3-N6 | 1.645 |
| N6-C7 | 1.418 |
| C7:C8 | 1.392 |
| C8:C9 | 1.390 |
| C9:C10 | 1.389 |
| C10:C11 | 1.393 |
| C11-C12 | 1.503 |
| C12-O13 | 1.419 |
| C11:C14 | 1.389 |
| C2-C15 | 1.543 |
| C15-C16 | 1.530 |
| C16-C17 | 1.525 |
| C17-C18 | 1.513 |
| C18-F19 | 1.401 |
| C18-C20 | 1.519 |
| C20-C21 | 1.532 |
| C21-C2 | 1.534 |
| C14:C7 | 1.394 |
| C1-H22 | 1.088 |
| C1-H23 | 1.090 |
| C1-H24 | 1.090 |
| N6-H25 | 1.009 |
| C8-H26 | 1.078 |
| C9-H27 | 1.081 |
| C10-H28 | 1.082 |
| C12-H29 | 1.095 |
| C12-H30 | 1.093 |
| O13-H31 | 0.958 |
| C14-H32 | 1.082 |
| C15-H33 | 1.094 |
| C15-H34 | 1.090 |
| C16-H35 | 1.090 |
| C16-H36 | 1.090 |
| C17-H37 | 1.094 |
| C17-H38 | 1.091 |
| C18-H39 | 1.092 |
| C20-H40 | 1.093 |
| C20-H41 | 1.090 |
| C21-H42 | 1.089 |
| C21-H43 | 1.090 |

| angle | value (degrees) |
| --- | --- |
| C1-C2-S3 | 107.5 |
| C1-C2-C15 | 109.3 |
| C1-C2-C21 | 111.2 |
| S3-C2-C15 | 105.8 |
| S3-C2-C21 | 109.1 |
| C15-C2-C21 | 113.7 |
| C2-S3-O4 | 108.0 |
| C2-S3-O5 | 107.5 |
| C2-S3-N6 | 108.0 |
| O4-S3-O5 | 120.9 |
| O4-S3-N6 | 107.8 |
| O5-S3-N6 | 104.0 |
| S3-N6-C7 | 126.0 |
| N6-C7-C8 | 121.3 |

CC(=O)COC(=O)[C@@H](O)C(F)(F)F:

| bond | length (Å) |
| --- | --- |
| C1-C2 | 1.502 |
| C2=O3 | 1.205 |
| C2-C4 | 1.522 |
| C4-O5 | 1.421 |
| O5-C6 | 1.329 |
| C6=O7 | 1.203 |
| C6-C8 | 1.522 |
| C8-O9 | 1.390 |
| C8-C10 | 1.529 |
| C10-F11 | 1.336 |
| C10-F12 | 1.328 |
| C10-F13 | 1.334 |
| C1-H14 | 1.085 |
| C1-H15 | 1.091 |
| C1-H16 | 1.090 |
| C4-H17 | 1.090 |
| C4-H18 | 1.088 |
| C8-H19 | 1.091 |
| O9-H20 | 0.966 |

| angle | value (degrees) |
| --- | --- |
| C1-C2-O3 | 123.8 |
| C1-C2-C4 | 115.2 |
| O3-C2-C4 | 121.0 |
| C2-C4-O5 | 111.2 |
| C4-O5-C6 | 114.4 |
| O5-C6-O7 | 125.4 |
| O5-C6-C8 | 112.9 |
| O7-C6-C8 | 121.7 |
| C6-C8-O9 | 109.7 |
| C6-C8-C10 | 110.9 |
| O9-C8-C10 | 109.4 |
| C8-C10-F11 | 111.2 |
| C8-C10-F12 | 110.4 |
| C8-C10-F13 | 111.4 |

COC[C@@H](NC(C)(C)C)C(=O)O:

| bond | length (Å) |
| --- | --- |
| C1-O2 | 1.412 |
| O2-C3 | 1.409 |
| C3-C4 | 1.519 |
| C4-N5 | 1.458 |
| N5-C6 | 1.482 |
| C6-C7 | 1.529 |
| C6-C8 | 1.523 |
| C6-C9 | 1.524 |
| C4-C10 | 1.530 |
| C10=O11 | 1.201 |
| C10-O12 | 1.334 |
| C1-H13 | 1.093 |
| C1-H14 | 1.094 |
| C1-H15 | 1.085 |
| C3-H16 | 1.098 |
| C3-H17 | 1.093 |
| C4-H18 | 1.091 |
| N5-H19 | 1.014 |
| C7-H20 | 1.090 |
| C7-H21 | 1.089 |
| C7-H22 | 1.090 |
| C8-H23 | 1.091 |
| C8-H24 | 1.089 |
| C8-H25 | 1.089 |
| C9-H26 | 1.089 |
| C9-H27 | 1.090 |
| C9-H28 | 1.089 |
| O12-H29 | 0.982 |

| angle | value (degrees) |
| --- | --- |
| C1-O2-C3 | 111.4 |
| O2-C3-C4 | 108.0 |
| C3-C4-N5 | 110.2 |
| C3-C4-C10 | 106.9 |
| N5-C4-C10 | 110.6 |
| C4-N5-C6 | 116.6 |
| N5-C6-C7 | 111.6 |
| N5-C6-C8 | 106.1 |
| N5-C6-C9 | 109.7 |
| C7-C6-C8 | 109.4 |
| C7-C6-C9 | 110.2 |
| C8-C6-C9 | 109.7 |
| C4-C10-O11 | 122.9 |
| C4-C10-O12 | 113.5 |

CC(C)(F)CC#N:

| bond | length (Å) |
| --- | --- |
| C1-C2 | 1.511 |
| C2-C3 | 1.511 |
| C2-F4 | 1.401 |
| C2-C5 | 1.532 |
| C5-C6 | 1.460 |
| C6#N7 | 1.156 |
| C1-H8 | 1.088 |
| C1-H9 | 1.089 |
| C1-H10 | 1.089 |
| C3-H11 | 1.089 |
| C3-H12 | 1.088 |
| C3-H13 | 1.088 |
| C5-H14 | 1.089 |
| C5-H15 | 1.089 |

| angle | value (degrees) |
| --- | --- |
| C1-C2-C3 | 112.8 |
| C1-C2-F4 | 107.5 |
| C1-C2-C5 | 112.1 |
| C3-C2-F4 | 107.5 |
| C3-C2-C5 | 112.1 |
| F4-C2-C5 | 104.3 |
| C2-C5-C6 | 112.0 |
| C5-C6-N7 | 178.1 |